Conformers of CN[C@@H]1CC[C@@H]2CCCN(C(=O)OC)[C@@]21C (computed, gas phase, atoms numbered as in the SMILES, hydrogens last, ±0.004 eV):

conformer: shape, relative energy (eV)
- 1: C1-N2-C3-C4 -83°; C9-N10-C11-O12 -167°; N10-C11-O13-C14 179°, 0.000
- 2: C1-N2-C3-C4 -152°; C9-N10-C11-O12 10°; N10-C11-O13-C14 180°, 0.026
- 3: C1-N2-C3-C4 -94°; C9-N10-C11-O12 163°; N10-C11-O13-C14 -179°, 0.050
- 4: C1-N2-C3-C4 -78°; C9-N10-C11-O12 12°; N10-C11-O13-C14 -178°, 0.069